Calculated bond lengths and angles of CC(C)[C@@H]1C[C@@H]1/N=N/[C@@H]1CSCc2c1ccc1c2CCN1 (gas phase, atoms numbered as in the SMILES, hydrogens last)

{"bond": "C1-C2", "length_angstrom": 1.524}
{"bond": "C2-C3", "length_angstrom": 1.524}
{"bond": "C2-C4", "length_angstrom": 1.509}
{"bond": "C4-C5", "length_angstrom": 1.493}
{"bond": "C5-C6", "length_angstrom": 1.511}
{"bond": "C6-N7", "length_angstrom": 1.428}
{"bond": "N7=N8", "length_angstrom": 1.242}
{"bond": "N8-C9", "length_angstrom": 1.476}
{"bond": "C9-C10", "length_angstrom": 1.529}
{"bond": "C10-S11", "length_angstrom": 1.821}
{"bond": "S11-C12", "length_angstrom": 1.820}
{"bond": "C12-C13", "length_angstrom": 1.497}
{"bond": "C13:C14", "length_angstrom": 1.405}
{"bond": "C14:C15", "length_angstrom": 1.391}
{"bond": "C15:C16", "length_angstrom": 1.395}
{"bond": "C16:C17", "length_angstrom": 1.387}
{"bond": "C17:C18", "length_angstrom": 1.398}
{"bond": "C18-C19", "length_angstrom": 1.509}
{"bond": "C19-C20", "length_angstrom": 1.536}
{"bond": "C20-N21", "length_angstrom": 1.470}
{"bond": "C6-C4", "length_angstrom": 1.511}
{"bond": "C14-C9", "length_angstrom": 1.502}
{"bond": "N21-C17", "length_angstrom": 1.399}
{"bond": "C18:C13", "length_angstrom": 1.383}
{"bond": "C1-H22", "length_angstrom": 1.092}
{"bond": "C1-H23", "length_angstrom": 1.090}
{"bond": "C1-H24", "length_angstrom": 1.090}
{"bond": "C2-H25", "length_angstrom": 1.091}
{"bond": "C3-H26", "length_angstrom": 1.090}
{"bond": "C3-H27", "length_angstrom": 1.092}
{"bond": "C3-H28", "length_angstrom": 1.090}
{"bond": "C4-H29", "length_angstrom": 1.084}
{"bond": "C5-H30", "length_angstrom": 1.081}
{"bond": "C5-H31", "length_angstrom": 1.079}
{"bond": "C6-H32", "length_angstrom": 1.082}
{"bond": "C9-H33", "length_angstrom": 1.093}
{"bond": "C10-H34", "length_angstrom": 1.090}
{"bond": "C10-H35", "length_angstrom": 1.089}
{"bond": "C12-H36", "length_angstrom": 1.088}
{"bond": "C12-H37", "length_angstrom": 1.088}
{"bond": "C15-H38", "length_angstrom": 1.083}
{"bond": "C16-H39", "length_angstrom": 1.081}
{"bond": "C19-H40", "length_angstrom": 1.093}
{"bond": "C19-H41", "length_angstrom": 1.088}
{"bond": "C20-H42", "length_angstrom": 1.095}
{"bond": "C20-H43", "length_angstrom": 1.087}
{"bond": "N21-H44", "length_angstrom": 1.007}

{"angle": "C1-C2-C3", "value_degrees": 111.1}
{"angle": "C1-C2-C4", "value_degrees": 109.9}
{"angle": "C3-C2-C4", "value_degrees": 110.5}
{"angle": "C2-C4-C5", "value_degrees": 120.9}
{"angle": "C2-C4-C6", "value_degrees": 121.3}
{"angle": "C5-C4-C6", "value_degrees": 60.4}
{"angle": "C4-C5-C6", "value_degrees": 60.4}
{"angle": "C5-C6-N7", "value_degrees": 115.4}
{"angle": "C5-C6-C4", "value_degrees": 59.2}
{"angle": "N7-C6-C4", "value_degrees": 116.4}
{"angle": "C6-N7-N8", "value_degrees": 113.0}
{"angle": "N7-N8-C9", "value_degrees": 111.8}
{"angle": "N8-C9-C10", "value_degrees": 108.6}
{"angle": "N8-C9-C14", "value_degrees": 109.8}